Acidities, calculated (isolated molecules, 298.15 K, ±0.5 kcal/mol)

C#CC(COC(C)=O)OC(C)=O

{"ion_formed": "C#CC(COC(C)=O)OC([CH2-])=O", "atom": "C", "deprotonation_enthalpy_kcal_per_mol": 364.0}
{"ion_formed": "C#CC(COC([CH2-])=O)OC(C)=O", "atom": "C", "deprotonation_enthalpy_kcal_per_mol": 365.3}
{"ion_formed": "[C-]#CC(COC(C)=O)OC(C)=O", "atom": "C", "deprotonation_enthalpy_kcal_per_mol": 366.8}

C#CC(Cc1ccccc1)OC(C)=O

{"ion_formed": "C#CC(Cc1ccccc1)OC([CH2-])=O", "atom": "C", "deprotonation_enthalpy_kcal_per_mol": 363.4}
{"ion_formed": "[C-]#CC(Cc1ccccc1)OC(C)=O", "atom": "C", "deprotonation_enthalpy_kcal_per_mol": 368.3}

C#CC(Cc1cccs1)OC(C)=O

{"ion_formed": "C#CC(Cc1cccs1)OC([CH2-])=O", "atom": "C", "deprotonation_enthalpy_kcal_per_mol": 362.8}
{"ion_formed": "[C-]#CC(Cc1cccs1)OC(C)=O", "atom": "C", "deprotonation_enthalpy_kcal_per_mol": 367.3}

C#CCC(CCCl)OC(C)=O

{"ion_formed": "C#CCC(CCCl)OC([CH2-])=O", "atom": "C", "deprotonation_enthalpy_kcal_per_mol": 362.6}
{"ion_formed": "[C-]#CCC(CCCl)OC(C)=O", "atom": "C", "deprotonation_enthalpy_kcal_per_mol": 371.1}

C#CCC(CN(C)C)OC(C)=O

{"ion_formed": "C#CCC(CN(C)C)OC([CH2-])=O", "atom": "C", "deprotonation_enthalpy_kcal_per_mol": 366.6}
{"ion_formed": "[C-]#CCC(CN(C)C)OC(C)=O", "atom": "C", "deprotonation_enthalpy_kcal_per_mol": 375.1}

C#CCC([SiH3])OC(C)=O

{"ion_formed": "[C-]#CCC([SiH3])OC(C)=O", "atom": "C", "deprotonation_enthalpy_kcal_per_mol": 371.6}

C#CCCC(CC)OC(C)=O

{"ion_formed": "C#CCCC(CC)OC([CH2-])=O", "atom": "C", "deprotonation_enthalpy_kcal_per_mol": 366.4}
{"ion_formed": "[C-]#CCCC(CC)OC(C)=O", "atom": "C", "deprotonation_enthalpy_kcal_per_mol": 376.7}

C=C(C)C(C)OC(C)=O

{"ion_formed": "C=C(C)C(C)OC([CH2-])=O", "atom": "C", "deprotonation_enthalpy_kcal_per_mol": 370.3}

C=C(C)C(CC(C)C)OC(C)=O

{"ion_formed": "C=C(C)C(CC(C)C)OC([CH2-])=O", "atom": "C", "deprotonation_enthalpy_kcal_per_mol": 368.0}

C=C(C)C(C[N+](=O)[O-])OC(C)=O

{"ion_formed": "C=C(C)C([CH-][N+](=O)[O-])OC(C)=O", "atom": "C", "deprotonation_enthalpy_kcal_per_mol": 345.9}
{"ion_formed": "C=C(C)C(C[N+](=O)[O-])OC([CH2-])=O", "atom": "C", "deprotonation_enthalpy_kcal_per_mol": 359.0}

C=C(C)CC(C)OC(C)=O

{"ion_formed": "C=C(C)CC(C)OC([CH2-])=O", "atom": "C", "deprotonation_enthalpy_kcal_per_mol": 370.5}

C=C(C)CC(NC(C)=O)OC(C)=O

{"ion_formed": "C=C(C)CC([N-]C(C)=O)OC(C)=O", "atom": "N", "deprotonation_enthalpy_kcal_per_mol": 348.8}
{"ion_formed": "C=C(C)CC(NC(C)=O)OC([CH2-])=O", "atom": "C", "deprotonation_enthalpy_kcal_per_mol": 360.7}
{"ion_formed": "C=C(C)CC(NC([CH2-])=O)OC(C)=O", "atom": "C", "deprotonation_enthalpy_kcal_per_mol": 369.1}